Computed positions (Å), displacements from the relaxed shape (Å), forces (eV/Å, ±0.009) and work on the way back, half of force times distance (eV), distorted molecules. Atoms in the order of the SMILES, hydrogens last

# C#Cc1ccc(O)cc1

Positions:
C1 1.585 3.196 0.640
C2 1.091 2.129 0.440
C3 0.396 0.875 0.169
C4 0.904 -0.309 0.684
C5 0.315 -1.519 0.423
C6 -0.872 -1.554 -0.360
O7 -1.492 -2.727 -0.606
C8 -1.389 -0.374 -0.946
C9 -0.717 0.847 -0.639
H10 2.106 4.098 0.859
H11 1.788 -0.241 1.355
H12 0.683 -2.429 0.866
H13 -1.080 -3.445 -0.213
H14 -2.231 -0.428 -1.542
H15 -1.107 1.697 -1.040

Displacements:
C1 -0.042 0.009 0.009
C2 0.019 -0.007 0.025
C3 -0.022 -0.016 0.012
C4 -0.004 -0.014 -0.021
C5 0.038 -0.014 -0.028
C6 -0.017 -0.016 -0.002
O7 0.024 -0.033 0.038
C8 -0.034 -0.010 -0.035
C9 0.005 0.008 0.016
H10 -0.009 -0.012 0.039
H11 0.001 0.025 0.023
H12 0.019 -0.009 -0.014
H13 -0.003 -0.020 -0.010
H14 0.003 -0.016 -0.005
H15 0.000 -0.057 0.043

Forces:
C1 0.901 1.332 0.384
C2 -1.393 -1.980 -0.460
C3 0.947 1.124 0.181
C4 1.260 0.100 1.077
C5 -1.381 0.026 -0.488
C6 0.880 0.692 -0.048
O7 -1.796 1.802 -1.464
C8 2.922 -0.061 2.371
C9 -0.630 -3.291 0.039
H10 -0.115 -0.030 -0.070
H11 -0.713 -0.192 -0.670
H12 0.126 -0.156 0.016
H13 1.352 -1.778 1.207
H14 -1.524 0.044 -1.087
H15 -0.834 2.371 -0.987

Work:
C1 0.011
C2 0.012
C3 0.018
C4 0.015
C5 0.020
C6 0.013
O7 0.079
C8 0.091
C9 0.014
H10 0.001
H11 0.010
H12 -0.002
H13 -0.010
H14 0.000
H15 0.089

Sum of the work: 0.361 eV. Energy above the relaxed shape: 0.354 eV

# O=C1NC[C@@H]1OC(F)(F)F

Positions:
O1 0.447 -1.216 2.506
C2 0.746 -0.758 1.308
N3 1.885 -0.460 0.792
C4 1.270 0.042 -0.439
C5 -0.080 -0.440 0.142
O6 -1.057 0.553 0.386
C7 -1.885 0.790 -0.644
F8 -1.220 1.129 -1.757
F9 -2.685 1.782 -0.314
F10 -2.629 -0.273 -0.955
H11 2.834 -0.461 1.123
H12 1.317 1.122 -0.553
H13 1.598 -0.461 -1.345
H14 -0.512 -1.304 -0.358

Displacements:
O1 0.000 0.000 0.000
C2 0.028 0.042 -0.108
N3 0.000 0.000 0.000
C4 0.000 0.000 0.000
C5 0.000 0.000 0.000
O6 0.000 0.000 0.000
C7 0.000 0.000 0.000
F8 0.000 0.000 0.000
F9 0.000 0.000 0.000
F10 0.000 0.000 0.000
H11 0.000 0.000 0.000
H12 0.000 0.000 0.000
H13 0.000 0.000 0.000
H14 0.000 0.000 0.000

Forces:
O1 1.179 1.988 -5.223
C2 -3.300 -3.783 9.542
N3 2.089 1.029 -2.064
C4 0.339 0.473 -1.201
C5 -0.412 0.458 -1.395
O6 0.138 -0.040 0.139
C7 -0.093 -0.004 -0.006
F8 0.029 0.008 -0.026
F9 0.057 -0.044 0.001
F10 0.026 0.004 0.002
H11 -0.158 -0.105 0.187
H12 0.025 -0.006 0.010
H13 0.037 0.026 -0.023
H14 0.045 -0.004 0.055

Work:
O1 0.000
C2 0.641
N3 0.000
C4 0.000
C5 0.000
O6 0.000
C7 0.000
F8 0.000
F9 0.000
F10 0.000
H11 0.000
H12 0.000
H13 0.000
H14 0.000

Sum of the work: 0.641 eV. Energy above the relaxed shape: 0.679 eV